Calculated vibrations (gas phase, harmonic)

O[C@H](CBr)c1ccco1, C6H7BrO2

Frequencies (harmonic, cm-1): 48, 59, 158, 194, 207, 343, 394, 464, 530, 608, 610, 638, 747, 785, 831, 881, 896, 898, 927, 1000, 1026, 1097, 1118, 1159, 1188, 1238, 1245, 1264, 1308, 1356, 1413, 1431, 1467, 1552, 1646, 3037, 3112, 3187, 3263, 3278, 3296, 3769
Zero-point energy: 321.0 kJ/mol
Entropy at 298.15 K (vibrations below 60 cm^-1 counted as 60): 394.2 J/(mol K)
Rotational constants (GHz): 1.979, 0.735, 0.647

O[C@H](CC(F)(F)F)Oc1ccccc1, C9H9F3O2

Frequencies (harmonic, cm-1): 30, 45, 56, 96, 120, 190, 229, 251, 295, 324, 366, 381, 419, 498, 516, 542, 550, 582, 621, 655, 689, 704, 768, 820, 840, 882, 903, 912, 981, 1000, 1010, 1018, 1045, 1067, 1105, 1129, 1154, 1171, 1192, 1199, 1261, 1282, 1299, 1322, 1352, 1361, 1375, 1433, 1457, 1480, 1494, 1534, 1640, 1652, 3080, 3090, 3144, 3186, 3194, 3206, 3213, 3228, 3817
Zero-point energy: 451.3 kJ/mol
Entropy at 298.15 K (vibrations below 60 cm^-1 counted as 60): 468.1 J/(mol K)
Rotational constants (GHz): 2.056, 0.282, 0.269

O[C@H](CC(F)(F)F)c1ccc(Cl)cc1, C9H8ClF3O

Frequencies (harmonic, cm-1): 27, 35, 54, 97, 148, 179, 201, 290, 314, 320, 349, 382, 390, 414, 471, 520, 522, 543, 583, 638, 642, 709, 735, 830, 834, 847, 882, 897, 967, 989, 1022, 1036, 1100, 1119, 1120, 1160, 1186, 1195, 1219, 1247, 1287, 1302, 1315, 1339, 1358, 1402, 1433, 1453, 1470, 1534, 1624, 1650, 3020, 3079, 3138, 3169, 3207, 3213, 3223, 3850
Zero-point energy: 414.4 kJ/mol
Entropy at 298.15 K (vibrations below 60 cm^-1 counted as 60): 473.5 J/(mol K)
Rotational constants (GHz): 1.766, 0.224, 0.213